# Conformers of OC(O)(Cc1cccs1)[C@@H]1CO1, computed (isolated molecules, atoms numbered as in the SMILES, hydrogens last, machine-learned potential, ±0.004 eV)

conformer: shape | ΔE (eV)
- 1: H13-O1-C2-O3 -70°; O1-C2-O3-H14 -66°; O1-C2-C4-C5 68°; C2-C4-C5-C6 101°; O1-C2-C10-C11 37°; hydrogen bond O1-H···O12 2.20 Å | 0.000
- 2: H13-O1-C2-O3 -78°; O1-C2-O3-H14 -47°; O1-C2-C4-C5 -64°; C2-C4-C5-C6 74°; O1-C2-C10-C11 38°; hydrogen bond O1-H···O12 2.11 Å | 0.011
- 3: H13-O1-C2-O3 -90°; O1-C2-O3-H14 55°; O1-C2-C4-C5 -66°; C2-C4-C5-C6 -107°; O1-C2-C10-C11 36°; hydrogen bond O1-H···O12 2.07 Å | 0.036
- 4: H13-O1-C2-O3 -76°; O1-C2-O3-H14 -44°; O1-C2-C4-C5 -174°; C2-C4-C5-C6 -71°; O1-C2-C10-C11 39°; hydrogen bond O1-H···O12 2.12 Å | 0.044
- 5: H13-O1-C2-O3 -43°; O1-C2-O3-H14 -80°; O1-C2-C4-C5 72°; C2-C4-C5-C6 97°; O1-C2-C10-C11 -109° | 0.068